**Bond dissociation enthalpy by substituent (calculated, gas phase, 298.15 K, ±0.5 kcal/mol)**

substituent	molecule	product	bond dissociation enthalpy (kcal/mol)
acetyl	C#Cc1cccc(C(C)=O)n1	C#Cc1c[c]cc(C(C)=O)n1 + [H]	112.4
chloro	C#Cc1cccc(Cl)n1	C#Cc1c[c]cc(Cl)n1 + [H]	112.9
methylsulfonyl	C#Cc1cccc(S(C)(=O)=O)n1	C#Cc1c[c]cc(S(C)(=O)=O)n1 + [H]	112.8
trifluoromethyl	C#Cc1cccc(C(F)(F)F)n1	C#Cc1c[c]cc(C(F)(F)F)n1 + [H]	113.1
fluoro	C#Cc1cccc(F)n1	C#Cc1c[c]cc(F)n1 + [H]	113.2
ethyl	C#Cc1cccc(CC)n1	C#Cc1c[c]cc(CC)n1 + [H]	112.1
ethynyl	C#Cc1cccc(C#C)n1	C#Cc1c[c]cc(C#C)n1 + [H]	112.7
nitro	C#Cc1cccc([N+](=O)[O-])n1	C#Cc1c[c]cc([N+](=O)[O-])n1 + [H]	113.5
acetamido	C#Cc1cccc(NC(C)=O)n1	C#Cc1c[c]cc(NC(C)=O)n1 + [H]	112.7
cyclopropyl	C#Cc1cccc(C2CC2)n1	C#Cc1c[c]cc(C2CC2)n1 + [H]	112.2
benzyl	C#Cc1cccc(Cc2ccccc2)n1	C#Cc1c[c]cc(Cc2ccccc2)n1 + [H]	112.2
hydroxymethyl	C#Cc1cccc(CO)n1	C#Cc1c[c]cc(CO)n1 + [H]	112.6
isopropyl	C#Cc1cccc(C(C)C)n1	C#Cc1c[c]cc(C(C)C)n1 + [H]	112.1
methoxycarbonyl	C#Cc1cccc(C(=O)OC)n1	C#Cc1c[c]cc(C(=O)OC)n1 + [H]	112.7
methoxy	C#Cc1cccc(OC)n1	C#Cc1c[c]cc(OC)n1 + [H]	112.7
hydroxy	C#Cc1cccc(O)n1	C#Cc1c[c]cc(O)n1 + [H]	112.9
vinyl	C#Cc1cccc(C=C)n1	C#Cc1c[c]cc(C=C)n1 + [H]	112.4
dimethylamino	C#Cc1cccc(N(C)C)n1	C#Cc1c[c]cc(N(C)C)n1 + [H]	112.0
H	C#Cc1ccccn1	C#Cc1c[c]ccn1 + [H]	112.3
tert-butyl	C#Cc1cccc(C(C)(C)C)n1	C#Cc1c[c]cc(C(C)(C)C)n1 + [H]	112.0